## Isomers, computed (isolated molecules, 298.15 K)

### C18H14ClN3O2 (±4 kJ/mol)

isomer	ΔH relative to the lowest isomer listed (kJ/mol)
CC(=O)c1ccc(NC(=O)c2ccc3c(C)ncnc3c2)c(Cl)c1	0.0
O=C(Oc1cccc2nnccc12)[C@H]1CNc2c(Cl)cccc2C1	138.0
Cc1cc(Cl)ccc1/C(=C\c1cn[nH]c1)C(=O)Oc1ccccn1	145.9

### C8H12F3NO (±1 kJ/mol)

isomer	ΔH relative to the lowest isomer listed (kJ/mol)
C=C[C@H](O/C=C/C(F)(F)F)N(C)C	0.0
C=C[C@H](O/C=C\C(F)(F)F)N(C)C	7.2

### C14H20O2 (±1.1 kJ/mol)

isomer	ΔH relative to the lowest isomer listed (kJ/mol)
O[C@H](Cc1ccccc1)[C@H](O)CC1CCC1	0.0
O[C@@H](CC1CCC1)[C@H](O)Cc1ccccc1	0.7

### C9H10O (±0.8 kJ/mol)

isomer	ΔH relative to the lowest isomer listed (kJ/mol)
O[C@H]1C[C@@H]1c1ccccc1	0.0
O[C@H]1C[C@H]1c1ccccc1	3.4

### C7H8O4 (±0.9 kJ/mol)

isomer	ΔH relative to the lowest isomer listed (kJ/mol)
O=C[C@H]1COC(=O)[C@@H]1[C@@H]1CO1	0.0
O=C[C@H]1COC(=O)[C@@H]1[C@H]1CO1	0.8
O=C[C@H]1COC(=O)[C@H]1[C@@H]1CO1	6.6
O=C[C@H]1COC(=O)[C@H]1[C@H]1CO1	7.1

### C10H12FNO (±1 kJ/mol)

isomer	ΔH relative to the lowest isomer listed (kJ/mol)
CN(/C=C/c1ccc(F)cc1)CO	0.0
CN(/C=C\c1ccc(F)cc1)CO	15.0